Calculated enthalpies of isomers (isolated molecules, 298.15 K)

C15H25FN2O2 (±0.013 eV):

isomer: relative enthalpy (eV)
CN(c1cc([C@@](C)(CN)CF)co1)[C@@H]1CCCOCC1: 0.000
CN(c1cc([C@@](C)(CN)CF)co1)[C@H]1CCCOCC1: 0.010

C10H10BrF3 (±0.03 eV):

CC[C@@H](Br)c1ccc(C(F)(F)F)cc1: 0.071
Fc1ccc([C@@H](Br)CCC(F)F)cc1: 0.552
Cc1ccc([C@@H](Br)CC(F)(F)F)cc1: 0.000
FC(F)(F)c1ccc(CCCBr)cc1: 0.081
Cc1ccc(C[C@@H](Br)C(F)(F)F)cc1: 0.097

C8H15N2OP (±0.01 eV):

CO/C(CP(C)C)=N\CCC#N: 0.147
CO/C(CP(C)C)=N/CCC#N: 0.000

C12H10ClNOS (±0.03 eV):

O=N[C@@H](Cc1cccs1)c1ccc(Cl)cc1: 2.790
C[S@@](=O)c1ncccc1-c1ccc(Cl)cc1: 1.331
CC(=O)NC#C[C@@H]1CSc2cc(Cl)ccc21: 1.628
CC(=O)Nc1ccc(-c2ccc(Cl)cc2)s1: 0.000
O/N=C(/Cc1ccc(Cl)cc1)c1cccs1: 1.944

C11H17N3O2S2 (±0.012 eV):

C[C@@]1(NS(=O)(=O)c2csnn2)CC[C@@H]2CCC[C@H]21: 0.363
C[C@@]1(NS(=O)(=O)c2csnn2)CC[C@@H]2CCC[C@@H]21: 0.024
C[C@@]1(NS(=O)(=O)c2csnn2)CC[C@H]2CCC[C@@H]21: 0.367
C[C@@]1(NS(=O)(=O)c2csnn2)CC[C@H]2CCC[C@H]21: 0.000

C11H17ClN6O3S (±0.014 eV):

C[C@@H]1[C@H](Cl)NC[C@H](CC(=O)N(C)c2ncn[nH]2)S[C@H]1[N+](=O)[O-]: 0.175
C[C@@H]1[C@H](Cl)NC[C@@H](CC(=O)N(C)c2ncn[nH]2)S[C@H]1[N+](=O)[O-]: 0.132
C[C@@H]1[C@H](Cl)NC[C@@H](CC(=O)N(C)c2ncn[nH]2)S[C@@H]1[N+](=O)[O-]: 0.234
C[C@@H]1[C@@H](Cl)NC[C@@H](CC(=O)N(C)c2ncn[nH]2)S[C@@H]1[N+](=O)[O-]: 0.000